Calculated reaction energies (gas phase, 298.15 K, machine-learned potential, ±0.5 kcal/mol)

reaction: type | reaction enthalpy (kcal/mol) | ΔG (kcal/mol)
- CC(CCl)CCO + water, O → CC(CO)CCO + hydrogen chloride, Cl: exchange of chlorine for hydroxyl | 5.8 | 6.7
- CC(CCl)CCO + methane, C → 1-butanol, CCCCO + chloroethane, CCCl: exchange of groups with methane | 5.0 | 2.3